Calculated conformers of CC(=O)CC(=O)SCC=O (gas phase, atoms numbered as in the SMILES, hydrogens last, from a machine-learned potential, ±0.4 kJ/mol)

conformer: shape | ΔE (kJ/mol)
- 1: C1-C2-C4-C5 41°; C2-C4-C5-O6 -95°; C4-C5-S7-C8 -173°; C5-S7-C8-C9 69°; S7-C8-C9-O10 4° | 0.00
- 2: C1-C2-C4-C5 -78°; C2-C4-C5-O6 70°; C4-C5-S7-C8 178°; C5-S7-C8-C9 85°; S7-C8-C9-O10 124° | 2.91
- 3: C1-C2-C4-C5 -177°; C2-C4-C5-O6 85°; C4-C5-S7-C8 173°; C5-S7-C8-C9 -83°; S7-C8-C9-O10 -131° | 4.81
- 4: C1-C2-C4-C5 175°; C2-C4-C5-O6 -85°; C4-C5-S7-C8 -175°; C5-S7-C8-C9 -84°; S7-C8-C9-O10 -125° | 6.10
- 5: C1-C2-C4-C5 -59°; C2-C4-C5-O6 -22°; C4-C5-S7-C8 176°; C5-S7-C8-C9 87°; S7-C8-C9-O10 126° | 6.26